# Conformers (calculated, isolated molecules, atoms numbered as in the SMILES, hydrogens last, from a machine-learned potential, ±0.1 kcal/mol)

## OCc1c(O)c(/C=N/O)nc2nnncc12

conformer	shape	ΔE (kcal/mol)
1	H17-O1-C2-C3 68°; O1-C2-C3-C4 -118°; C3-C4-O5-H20 180°; C4-C6-C7-N8 0°; C7-N8-O9-H22 180°; hydrogen bond O5-H···N8 1.78 Å	0.00
2	H17-O1-C2-C3 -173°; O1-C2-C3-C4 122°; C3-C4-O5-H20 -179°; C4-C6-C7-N8 0°; C7-N8-O9-H22 -180°; hydrogen bond O5-H···N8 1.78 Å	0.70

## OCc1c(O)c(/C=N\O)nc2nnncc12

conformer	shape	ΔE (kcal/mol)
1	H17-O1-C2-C3 -180°; O1-C2-C3-C4 1°; C3-C4-O5-H20 0°; C4-C6-C7-N8 -180°; C7-N8-O9-H22 0°; hydrogen bond O5-H···O1 1.74 Å; hydrogen bond O9-H···N10 1.73 Å	0.00
2	H17-O1-C2-C3 66°; O1-C2-C3-C4 -65°; C3-C4-O5-H20 -152°; C4-C6-C7-N8 -41°; C7-N8-O9-H22 -179°; hydrogen bond O5-H···O9 1.70 Å	0.57
3	H17-O1-C2-C3 -69°; O1-C2-C3-C4 125°; C3-C4-O5-H20 -153°; C4-C6-C7-N8 -42°; C7-N8-O9-H22 -180°; hydrogen bond O5-H···O9 1.71 Å	0.98
4	H17-O1-C2-C3 -172°; O1-C2-C3-C4 121°; C3-C4-O5-H20 153°; C4-C6-C7-N8 43°; C7-N8-O9-H22 179°; hydrogen bond O5-H···O9 1.71 Å	1.78
5	H17-O1-C2-C3 -177°; O1-C2-C3-C4 7°; C3-C4-O5-H20 -5°; C4-C6-C7-N8 -65°; C7-N8-O9-H22 180°; hydrogen bond O5-H···O1 1.76 Å	4.41

## OCc1c[nH]c(/C=N\O)n1

conformer	shape	ΔE (kcal/mol)
1	H11-O1-C2-C3 -44°; O1-C2-C3-C4 -127°; N5-C6-C7-N8 0°; C7-N8-O9-H17 -180°; hydrogen bond N5-H···O9 2.07 Å	0.00
2	H11-O1-C2-C3 -180°; O1-C2-C3-C4 0°; N5-C6-C7-N8 0°; C7-N8-O9-H17 180°; hydrogen bond N5-H···O9 2.08 Å	1.10
3	H11-O1-C2-C3 54°; O1-C2-C3-C4 112°; N5-C6-C7-N8 -180°; C7-N8-O9-H17 -1°; hydrogen bond O9-H···N10 1.79 Å	3.45
4	H11-O1-C2-C3 -180°; O1-C2-C3-C4 -1°; N5-C6-C7-N8 179°; C7-N8-O9-H17 0°; hydrogen bond O9-H···N10 1.78 Å	3.81